Calculated bond lengths and angles of CO[C@@H](F)C[Si](C)(C)C (isolated molecules, atoms numbered as in the SMILES, hydrogens last):

| bond | length (Å) |
| --- | --- |
| C1-O2 | 1.419 |
| O2-C3 | 1.378 |
| C3-F4 | 1.397 |
| C3-C5 | 1.500 |
| C5-Si6 | 1.888 |
| Si6-C7 | 1.868 |
| Si6-C8 | 1.864 |
| Si6-C9 | 1.870 |

| angle | value (degrees) |
| --- | --- |
| C1-O2-C3 | 113.1 |
| O2-C3-F4 | 109.0 |
| O2-C3-C5 | 109.6 |
| F4-C3-C5 | 110.1 |
| C3-C5-Si6 | 113.9 |
| C5-Si6-C7 | 107.8 |
| C5-Si6-C8 | 110.5 |
| C5-Si6-C9 | 109.2 |
| C7-Si6-C8 | 109.6 |
| C7-Si6-C9 | 109.7 |
| C8-Si6-C9 | 110.1 |